# Bond lengths and angles (calculated, gas phase, atoms numbered as in the SMILES, hydrogens last)

## C#CCOc1cc([C@@H](C)[C@@]23CCCC[C@@H]2CSCC3)ncn1

{"bond": "C1#C2", "length_angstrom": 1.204}
{"bond": "C2-C3", "length_angstrom": 1.456}
{"bond": "C3-O4", "length_angstrom": 1.434}
{"bond": "O4-C5", "length_angstrom": 1.340}
{"bond": "C5:C6", "length_angstrom": 1.397}
{"bond": "C6:C7", "length_angstrom": 1.381}
{"bond": "C7-C8", "length_angstrom": 1.511}
{"bond": "C8-C9", "length_angstrom": 1.530}
{"bond": "C8-C10", "length_angstrom": 1.569}
{"bond": "C10-C11", "length_angstrom": 1.539}
{"bond": "C11-C12", "length_angstrom": 1.525}
{"bond": "C12-C13", "length_angstrom": 1.521}
{"bond": "C13-C14", "length_angstrom": 1.521}
{"bond": "C14-C15", "length_angstrom": 1.531}
{"bond": "C15-C16", "length_angstrom": 1.532}
{"bond": "C16-S17", "length_angstrom": 1.809}
{"bond": "S17-C18", "length_angstrom": 1.808}
{"bond": "C18-C19", "length_angstrom": 1.522}
{"bond": "C7:N20", "length_angstrom": 1.352}
{"bond": "N20:C21", "length_angstrom": 1.320}
{"bond": "C21:N22", "length_angstrom": 1.341}
{"bond": "N22:C5", "length_angstrom": 1.321}
{"bond": "C15-C10", "length_angstrom": 1.552}
{"bond": "C19-C10", "length_angstrom": 1.541}

{"angle": "C1-C2-C3", "value_degrees": 178.5}
{"angle": "C2-C3-O4", "value_degrees": 107.7}
{"angle": "C3-O4-C5", "value_degrees": 115.6}
{"angle": "O4-C5-C6", "value_degrees": 117.2}
{"angle": "O4-C5-N22", "value_degrees": 119.9}
{"angle": "C6-C5-N22", "value_degrees": 122.9}
{"angle": "C5-C6-C7", "value_degrees": 117.1}
{"angle": "C6-C7-C8", "value_degrees": 121.4}
{"angle": "C6-C7-N20", "value_degrees": 120.8}
{"angle": "C8-C7-N20", "value_degrees": 117.9}
{"angle": "C7-C8-C9", "value_degrees": 109.2}
{"angle": "C7-C8-C10", "value_degrees": 113.5}
{"angle": "C9-C8-C10", "value_degrees": 114.0}
{"angle": "C8-C10-C11", "value_degrees": 110.1}

## C#CCOc1cc([C@@H](C)[C@@]23CCCC[C@H]2CSCC3)ncn1

{"bond": "C1#C2", "length_angstrom": 1.204}
{"bond": "C2-C3", "length_angstrom": 1.456}
{"bond": "C3-O4", "length_angstrom": 1.434}
{"bond": "O4-C5", "length_angstrom": 1.340}
{"bond": "C5:C6", "length_angstrom": 1.398}
{"bond": "C6:C7", "length_angstrom": 1.380}
{"bond": "C7-C8", "length_angstrom": 1.511}
{"bond": "C8-C9", "length_angstrom": 1.533}
{"bond": "C8-C10", "length_angstrom": 1.573}
{"bond": "C10-C11", "length_angstrom": 1.547}
{"bond": "C11-C12", "length_angstrom": 1.527}
{"bond": "C12-C13", "length_angstrom": 1.526}
{"bond": "C13-C14", "length_angstrom": 1.526}
{"bond": "C14-C15", "length_angstrom": 1.530}
{"bond": "C15-C16", "length_angstrom": 1.527}
{"bond": "C16-S17", "length_angstrom": 1.808}
{"bond": "S17-C18", "length_angstrom": 1.808}
{"bond": "C18-C19", "length_angstrom": 1.520}
{"bond": "C7:N20", "length_angstrom": 1.353}
{"bond": "N20:C21", "length_angstrom": 1.320}
{"bond": "C21:N22", "length_angstrom": 1.341}
{"bond": "N22:C5", "length_angstrom": 1.321}
{"bond": "C15-C10", "length_angstrom": 1.550}
{"bond": "C19-C10", "length_angstrom": 1.538}

{"angle": "C1-C2-C3", "value_degrees": 178.4}
{"angle": "C2-C3-O4", "value_degrees": 107.7}
{"angle": "C3-O4-C5", "value_degrees": 115.7}
{"angle": "O4-C5-C6", "value_degrees": 117.2}
{"angle": "O4-C5-N22", "value_degrees": 119.9}
{"angle": "C6-C5-N22", "value_degrees": 122.9}
{"angle": "C5-C6-C7", "value_degrees": 117.0}
{"angle": "C6-C7-C8", "value_degrees": 121.6}
{"angle": "C6-C7-N20", "value_degrees": 120.9}
{"angle": "C8-C7-N20", "value_degrees": 117.4}
{"angle": "C7-C8-C9", "value_degrees": 108.8}
{"angle": "C7-C8-C10", "value_degrees": 111.3}
{"angle": "C9-C8-C10", "value_degrees": 119.2}
{"angle": "C8-C10-C11", "value_degrees": 107.5}

## C#CCOc1cc([C@@H](C)[C@]23CCCC[C@@H]2CSCC3)ncn1

{"bond": "C1#C2", "length_angstrom": 1.204}
{"bond": "C2-C3", "length_angstrom": 1.461}
{"bond": "C3-O4", "length_angstrom": 1.433}
{"bond": "O4-C5", "length_angstrom": 1.342}
{"bond": "C5:C6", "length_angstrom": 1.396}
{"bond": "C6:C7", "length_angstrom": 1.382}
{"bond": "C7-C8", "length_angstrom": 1.514}
{"bond": "C8-C9", "length_angstrom": 1.533}
{"bond": "C8-C10", "length_angstrom": 1.575}
{"bond": "C10-C11", "length_angstrom": 1.549}
{"bond": "C11-C12", "length_angstrom": 1.527}
{"bond": "C12-C13", "length_angstrom": 1.524}
{"bond": "C13-C14", "length_angstrom": 1.525}
{"bond": "C14-C15", "length_angstrom": 1.529}
{"bond": "C15-C16", "length_angstrom": 1.525}
{"bond": "C16-S17", "length_angstrom": 1.808}
{"bond": "S17-C18", "length_angstrom": 1.809}
{"bond": "C18-C19", "length_angstrom": 1.520}
{"bond": "C7:N20", "length_angstrom": 1.350}
{"bond": "N20:C21", "length_angstrom": 1.321}
{"bond": "C21:N22", "length_angstrom": 1.339}
{"bond": "N22:C5", "length_angstrom": 1.320}
{"bond": "C15-C10", "length_angstrom": 1.549}
{"bond": "C19-C10", "length_angstrom": 1.539}

{"angle": "C1-C2-C3", "value_degrees": 179.1}
{"angle": "C2-C3-O4", "value_degrees": 111.9}
{"angle": "C3-O4-C5", "value_degrees": 116.6}
{"angle": "O4-C5-C6", "value_degrees": 117.1}
{"angle": "O4-C5-N22", "value_degrees": 120.0}
{"angle": "C6-C5-N22", "value_degrees": 122.9}
{"angle": "C5-C6-C7", "value_degrees": 117.1}
{"angle": "C6-C7-C8", "value_degrees": 120.5}
{"angle": "C6-C7-N20", "value_degrees": 120.6}
{"angle": "C8-C7-N20", "value_degrees": 118.7}
{"angle": "C7-C8-C9", "value_degrees": 107.4}
{"angle": "C7-C8-C10", "value_degrees": 119.8}
{"angle": "C9-C8-C10", "value_degrees": 112.7}
{"angle": "C8-C10-C11", "value_degrees": 106.3}

## C#CCOc1cc([C@@H](C)[C@]23CCCC[C@H]2CSCC3)ncn1

{"bond": "C1#C2", "length_angstrom": 1.204}
{"bond": "C2-C3", "length_angstrom": 1.461}
{"bond": "C3-O4", "length_angstrom": 1.433}
{"bond": "O4-C5", "length_angstrom": 1.342}
{"bond": "C5:C6", "length_angstrom": 1.396}
{"bond": "C6:C7", "length_angstrom": 1.382}
{"bond": "C7-C8", "length_angstrom": 1.509}
{"bond": "C8-C9", "length_angstrom": 1.529}
{"bond": "C8-C10", "length_angstrom": 1.569}
{"bond": "C10-C11", "length_angstrom": 1.540}
{"bond": "C11-C12", "length_angstrom": 1.523}
{"bond": "C12-C13", "length_angstrom": 1.524}
{"bond": "C13-C14", "length_angstrom": 1.525}
{"bond": "C14-C15", "length_angstrom": 1.536}
{"bond": "C15-C16", "length_angstrom": 1.529}
{"bond": "C16-S17", "length_angstrom": 1.817}
{"bond": "S17-C18", "length_angstrom": 1.814}
{"bond": "C18-C19", "length_angstrom": 1.522}
{"bond": "C7:N20", "length_angstrom": 1.351}
{"bond": "N20:C21", "length_angstrom": 1.321}
{"bond": "C21:N22", "length_angstrom": 1.339}
{"bond": "N22:C5", "length_angstrom": 1.321}
{"bond": "C15-C10", "length_angstrom": 1.553}
{"bond": "C19-C10", "length_angstrom": 1.548}

{"angle": "C1-C2-C3", "value_degrees": 178.9}
{"angle": "C2-C3-O4", "value_degrees": 111.6}
{"angle": "C3-O4-C5", "value_degrees": 116.6}
{"angle": "O4-C5-C6", "value_degrees": 117.2}
{"angle": "O4-C5-N22", "value_degrees": 120.0}
{"angle": "C6-C5-N22", "value_degrees": 122.9}
{"angle": "C5-C6-C7", "value_degrees": 116.9}
{"angle": "C6-C7-C8", "value_degrees": 121.5}
{"angle": "C6-C7-N20", "value_degrees": 121.0}
{"angle": "C8-C7-N20", "value_degrees": 117.5}
{"angle": "C7-C8-C9", "value_degrees": 109.7}
{"angle": "C7-C8-C10", "value_degrees": 112.5}
{"angle": "C9-C8-C10", "value_degrees": 113.8}
{"angle": "C8-C10-C11", "value_degrees": 109.4}

## C#CC#Cc1nnc(C(N)=O)c(OC(F)(F)F)n1

{"bond": "C1#C2", "length_angstrom": 1.209}
{"bond": "C2-C3", "length_angstrom": 1.368}
{"bond": "C3#C4", "length_angstrom": 1.211}
{"bond": "C4-C5", "length_angstrom": 1.427}
{"bond": "C5:N6", "length_angstrom": 1.333}
{"bond": "N6:N7", "length_angstrom": 1.327}
{"bond": "N7:C8", "length_angstrom": 1.324}
{"bond": "C8-C9", "length_angstrom": 1.510}
{"bond": "C9-N10", "length_angstrom": 1.349}
{"bond": "C9=O11", "length_angstrom": 1.213}
{"bond": "C8:C12", "length_angstrom": 1.414}
{"bond": "C12-O13", "length_angstrom": 1.346}
{"bond": "O13-C14", "length_angstrom": 1.377}
{"bond": "C14-F15", "length_angstrom": 1.321}
{"bond": "C14-F16", "length_angstrom": 1.315}
{"bond": "C14-F17", "length_angstrom": 1.321}
{"bond": "C12:N18", "length_angstrom": 1.306}
{"bond": "N18:C5", "length_angstrom": 1.344}

{"angle": "C1-C2-C3", "value_degrees": 179.7}
{"angle": "C2-C3-C4", "value_degrees": 179.7}
{"angle": "C3-C4-C5", "value_degrees": 179.6}
{"angle": "C4-C5-N6", "value_degrees": 116.6}
{"angle": "C4-C5-N18", "value_degrees": 117.3}
{"angle": "N6-C5-N18", "value_degrees": 126.1}
{"angle": "C5-N6-N7", "value_degrees": 116.8}
{"angle": "N6-N7-C8", "value_degrees": 121.4}
{"angle": "N7-C8-C9", "value_degrees": 116.5}
{"angle": "N7-C8-C12", "value_degrees": 118.8}
{"angle": "C9-C8-C12", "value_degrees": 124.7}
{"angle": "C8-C9-N10", "value_degrees": 113.2}
{"angle": "C8-C9-O11", "value_degrees": 122.0}
{"angle": "N10-C9-O11", "value_degrees": 124.8}